# Conformers, computed (isolated molecules, atoms numbered as in the SMILES, hydrogens last, from a machine-learned potential, ±0.4 kJ/mol)

## COC(=O)COC(=O)/C=C/c1ccc(N)cc1

conformer	shape	ΔE (kJ/mol)
1	C1-O2-C3-O4 1°; O2-C3-C5-O6 174°; C3-C5-O6-C7 -73°; C5-O6-C7-O8 -4°; O6-C7-C9-C10 179°	0.0
2	C1-O2-C3-O4 -3°; O2-C3-C5-O6 -11°; C3-C5-O6-C7 -71°; C5-O6-C7-O8 -1°; O6-C7-C9-C10 180°	1.7
3	C1-O2-C3-O4 1°; O2-C3-C5-O6 176°; C3-C5-O6-C7 -74°; C5-O6-C7-O8 -5°; O6-C7-C9-C10 -4°	2.6
4	C1-O2-C3-O4 1°; O2-C3-C5-O6 171°; C3-C5-O6-C7 -72°; C5-O6-C7-O8 -3°; O6-C7-C9-C10 -1°	2.8

## O=C(O)c1nc2ccc([N+](=O)[O-])cc2[nH]1

conformer	shape	ΔE (kJ/mol)
1	O1-C2-O3-H16 180°; O1-C2-C4-N5 -180°; C8-C9-N10-O11 -180°; hydrogen bond O3-H···N5 2.17 Å	0.0
2	O1-C2-O3-H16 0°; O1-C2-C4-N5 -180°; C8-C9-N10-O11 0°	8.3
3	O1-C2-O3-H16 0°; O1-C2-C4-N5 1°; C8-C9-N10-O11 -179°	16.8

## c1cncc(CCc2nccc3cnc4ccncc4c23)c1

conformer	shape	ΔE (kJ/mol)
1	C4-C5-C6-C7 -81°; C5-C6-C7-C8 -176°; C6-C7-C8-N9 -95°	0.0
2	C4-C5-C6-C7 -113°; C5-C6-C7-C8 65°; C6-C7-C8-N9 22°	0.3
3	C4-C5-C6-C7 109°; C5-C6-C7-C8 -64°; C6-C7-C8-N9 -29°	0.4
4	C4-C5-C6-C7 -70°; C5-C6-C7-C8 -66°; C6-C7-C8-N9 -21°	1.2
5	C4-C5-C6-C7 -102°; C5-C6-C7-C8 180°; C6-C7-C8-N9 -1°	2.8

## C(=N\c1ccc2nnncc2n1)/c1cc2ocnc2cn1

conformer	shape	ΔE (kJ/mol)
1	C1-N2-C3-C4 147°; N2-C1-C13-C14 -2°	0.0
2	C1-N2-C3-C4 148°; N2-C1-C13-C14 -177°	17.1

## CC(C)(C)NC(=O)[C@H]1C[C@@H]1C(=O)O

conformer	shape	ΔE (kJ/mol)
1	C1-C2-N5-C6 -179°; C2-N5-C6-O7 -1°; N5-C6-C8-C9 150°; C9-C10-C11-O12 -34°; C10-C11-O13-H28 -180°	0.0
2	C1-C2-N5-C6 -60°; C2-N5-C6-O7 -3°; N5-C6-C8-C9 -32°; C9-C10-C11-O12 -28°; C10-C11-O13-H28 179°	18.2

## Cc1cccc2c1CCN[C@H]2OCOC(F)(F)F

conformer	shape	ΔE (kJ/mol)
1	N10-C11-O12-C13 -65°; C11-O12-C13-O14 -70°; O12-C13-O14-C15 -80°; C13-O14-C15-F16 -176°	0.0
2	N10-C11-O12-C13 -77°; C11-O12-C13-O14 -71°; O12-C13-O14-C15 -79°; C13-O14-C15-F16 -174°	3.9
3	N10-C11-O12-C13 -90°; C11-O12-C13-O14 71°; O12-C13-O14-C15 176°; C13-O14-C15-F16 179°	4.4
4	N10-C11-O12-C13 -61°; C11-O12-C13-O14 -70°; O12-C13-O14-C15 131°; C13-O14-C15-F16 -61°	5.0
5	N10-C11-O12-C13 -74°; C11-O12-C13-O14 -75°; O12-C13-O14-C15 -85°; C13-O14-C15-F16 178°	6.5